**Bonds broken and formed (calculated, gas phase, 298.15 K, bond dissociation enthalpies in kcal/mol, ±0.5 kcal/mol)**

O=C(O)N1CCC([N+](=O)[O-])C1 + Cl -> O=C(O)N1CCC(Cl)([N+](=O)[O-])C1 + [H][H]: ΔH 19.2 kcal/mol
  broken: C-H in O=C(O)N1CCC([N+](=O)[O-])C1 94.8, Cl-H in Cl 103.0
  formed: C-Cl in O=C(O)N1CCC(Cl)([N+](=O)[O-])C1 74.5, H-H in [H][H] 104.1

CN=CNC(C)=O + C -> CC(C)=O + CN=CN: ΔH 13.1 kcal/mol
  broken: C-N in CN=CNC(C)=O 89.8, C-H in C 104.7
  formed: C-C in CC(C)=O 84.2, N-H in CN=CN 97.2